Distorted molecules, calculated positions (Å) and forces (eV/Å, ±0.009). Atoms in the order of the SMILES, hydrogens last

## CC#C[C@H](O)[C@H](O)Cc1cccs1

Energy above the relaxed shape: 4.320 eV

25
positions, forces
C -1.711 2.934 -1.875 5.649 6.631 7.583
C -1.740 1.791 -1.178 0.586 -10.574 4.651
C -1.636 0.631 -0.624 -0.757 9.729 -4.429
C -1.708 -0.598 -0.061 0.171 -3.650 3.446
O -1.451 -0.592 1.390 -0.375 -0.142 -0.774
C -0.807 -1.561 -0.743 -0.585 -5.954 -1.737
O -0.735 -2.991 -0.058 -0.629 4.898 4.206
C 0.595 -1.237 -1.035 -0.650 1.357 4.208
C 1.256 -0.776 0.246 3.023 1.925 1.416
C 1.711 0.576 0.700 -3.382 -4.827 -4.003
C 2.430 0.572 1.822 0.736 3.597 2.136
C 2.626 -0.640 2.283 1.563 -3.039 2.016
S 2.040 -1.926 1.342 -0.983 1.136 -0.712
H -0.556 3.314 -1.949 -2.331 -0.857 0.098
H -1.996 2.926 -2.759 -3.336 0.124 -7.793
H -2.119 3.744 -1.135 0.141 -0.942 -1.996
H -2.677 -1.060 -0.151 -0.588 0.130 0.178
H -0.592 -0.176 1.506 0.159 0.126 0.014
H -1.322 -1.892 -1.696 0.519 0.711 0.771
H -0.729 -2.556 1.012 -0.110 -2.235 -4.195
H 0.501 -0.437 -1.626 0.368 3.269 -2.584
H 1.135 -1.967 -1.490 1.133 -2.262 -1.229
H 1.328 1.346 0.145 -0.537 2.149 -1.055
H 2.675 1.516 2.368 0.061 -1.112 -0.530
H 3.151 -0.873 3.185 0.153 -0.187 0.314

## FC(F)(F)[C@H]1C=CCC[C@@H]1c1cccs1

Energy above the relaxed shape: 0.497 eV

26
positions, forces
F -2.443 1.879 2.186 -0.514 0.412 0.972
C -1.985 1.830 0.962 0.683 -1.517 -1.067
F -1.567 3.015 0.581 0.329 1.277 0.126
F -3.001 1.530 0.141 -0.413 -0.180 0.045
C -0.856 0.807 0.852 0.366 0.241 1.900
C -1.252 -0.507 1.462 -0.639 -2.140 -2.516
C -1.336 -1.656 0.699 0.712 1.441 1.268
C -0.948 -1.703 -0.750 0.158 0.228 -0.212
C -0.997 -0.314 -1.409 -1.231 -0.236 0.598
C -0.305 0.737 -0.539 2.535 -2.469 -0.042
C 1.240 0.400 -0.501 -1.797 0.056 1.401
C 1.975 -0.228 0.502 -1.908 0.374 -0.132
C 3.299 -0.387 0.131 1.973 -0.174 -0.695
C 3.618 0.085 -1.137 -1.742 0.071 1.245
S 2.194 0.787 -1.816 0.941 0.013 -0.937
H -0.060 1.182 1.552 -0.592 0.140 -0.713
H -1.579 -0.541 2.472 -0.021 0.122 0.708
H -1.575 -2.604 1.189 -0.065 0.355 -0.123
H -1.623 -2.385 -1.269 0.037 0.018 -0.077
H 0.071 -2.114 -0.878 -0.354 0.047 0.236
H -0.562 -0.373 -2.408 -0.079 0.235 0.099
H -2.064 0.005 -1.467 0.666 -0.336 -0.305
H -0.402 1.663 -0.993 -0.149 1.900 -0.909
H 1.503 -0.577 1.433 0.467 0.200 -0.526
H 4.053 -0.824 0.771 -0.049 -0.076 -0.026
H 4.541 0.109 -1.648 0.687 -0.001 -0.319

## NC(=O)[C@H]1CC[C@H](Cl)C1=O

Energy above the relaxed shape: 4.787 eV

18
positions, forces
N -0.110 -1.459 -2.442 3.777 2.289 -0.198
C 0.599 -1.022 -1.284 0.728 -4.679 3.015
O 1.720 -1.470 -0.908 -2.904 2.306 -1.994
C -0.478 -0.648 -0.069 3.660 -6.377 2.225
C 0.288 -0.517 1.333 6.234 -1.007 -4.924
C 0.652 0.969 1.373 1.843 -1.971 -0.213
C -0.487 1.448 0.608 2.440 13.924 10.141
Cl -1.919 1.738 1.724 -0.746 -0.508 0.790
C -0.907 0.624 -0.235 -7.004 -2.803 -11.977
O -1.533 1.015 -1.248 0.226 -0.661 0.382
H 0.716 -1.489 -3.220 -3.196 0.185 1.797
H -0.850 -0.730 -2.489 0.342 -0.586 -1.194
H -1.173 -1.537 0.064 0.511 1.378 -0.959
H 1.299 -1.190 1.344 -2.806 1.348 0.201
H -0.352 -0.690 2.043 -3.349 -1.487 4.083
H 1.053 1.255 2.360 -1.079 0.644 -0.512
H 1.452 1.137 0.659 0.709 -0.170 0.000
H -0.470 2.563 0.353 0.615 -1.827 -0.666

## CC(=O)C/C=C/C=N\C#N

Energy above the relaxed shape: 0.455 eV

18
positions, forces
C -2.108 2.275 1.293 -0.347 -0.044 -1.545
C -1.008 1.260 1.405 -0.481 0.070 0.142
O -0.200 1.349 2.296 0.459 -0.417 -0.090
C -1.054 0.119 0.375 1.462 -0.100 0.896
C 0.240 -0.718 0.389 -2.641 1.389 1.234
C 0.927 -1.007 -0.683 0.758 -0.272 -1.172
C 2.114 -1.830 -0.568 -0.148 0.843 -1.672
N 2.876 -2.171 -1.546 0.124 0.229 -1.785
C 2.560 -1.738 -2.852 1.311 -2.587 9.234
N 2.383 -1.441 -3.902 -1.143 1.981 -7.042
H -2.104 2.942 2.127 0.011 0.297 0.463
H -1.974 2.852 0.350 0.017 -0.253 0.585
H -3.084 1.788 1.171 0.166 0.040 0.187
H -1.259 0.566 -0.583 -0.080 -0.075 -0.500
H -1.904 -0.493 0.675 -0.082 -0.126 -0.127
H 0.517 -1.042 1.373 0.298 -0.259 0.254
H 0.630 -0.612 -1.655 0.174 -0.285 0.133
H 2.442 -2.118 0.398 0.143 -0.431 0.804

## Nc1ccc(CC(=O)C[C@H](O)CF)cc1

Energy above the relaxed shape: 1.235 eV

29
positions, forces
N 0.984 -3.758 2.449 -1.273 -4.675 1.976
C 0.896 -2.947 1.399 -0.509 2.018 -1.378
C -0.259 -2.935 0.587 2.731 0.510 0.545
C -0.276 -2.096 -0.477 -1.479 1.944 -3.054
C 0.704 -1.124 -0.786 0.713 -2.368 3.247
C 0.648 -0.219 -1.902 0.190 3.047 -0.012
C -0.528 0.740 -1.714 -1.251 1.839 1.557
O -1.672 0.602 -2.160 1.971 -0.392 0.135
C -0.238 1.946 -0.695 0.903 -1.983 -0.184
C -1.471 2.597 -0.159 -1.664 -0.289 -1.249
O -2.202 3.170 -1.291 0.147 -0.742 0.683
C -1.222 3.727 0.811 1.706 -1.638 -1.388
F -0.513 3.191 1.867 0.003 0.238 0.427
C 1.774 -1.122 0.143 0.812 2.839 -3.107
C 1.875 -1.958 1.171 -0.129 -2.308 1.651
H 1.885 -3.935 2.896 -0.553 0.255 -0.492
H 0.385 -4.683 2.374 1.814 2.738 0.325
H -0.978 -3.657 0.724 -1.667 -1.386 0.304
H -1.136 -2.096 -1.203 0.712 -0.298 0.963
H 0.478 -0.659 -2.804 -0.482 -1.702 -2.510
H 1.602 0.356 -2.039 -0.845 -0.322 0.465
H 0.399 2.654 -1.227 0.059 0.084 0.085
H 0.343 1.480 0.145 -0.270 0.488 -0.702
H -2.090 1.819 0.332 0.159 0.374 -0.167
H -2.421 2.394 -1.852 0.211 0.647 0.504
H -0.610 4.427 0.284 0.498 0.763 -0.017
H -2.101 4.171 1.123 -1.744 0.760 0.834
H 2.632 -0.425 -0.065 -0.952 -0.609 0.322
H 2.764 -1.987 1.775 0.190 0.165 0.234

## COC(=O)[C@H](Cl)CF

Energy above the relaxed shape: 4.009 eV

14
positions, forces
C -0.192 -1.382 -2.226 -6.323 -0.363 2.096
O -0.432 -0.245 -1.323 0.912 1.442 0.433
C 0.264 -0.059 -0.216 2.881 -9.349 2.127
O 1.045 -1.184 0.332 -3.970 6.611 -3.321
C 0.004 1.080 0.675 0.713 0.456 -2.546
Cl 1.349 2.195 0.046 -0.453 0.024 0.710
C 0.210 0.747 2.093 -12.961 7.333 -1.559
F -1.177 0.054 2.456 3.242 1.009 -0.758
H 0.763 -1.435 -2.534 3.201 -0.283 -0.829
H -0.619 -2.289 -1.627 1.356 1.347 -1.337
H -0.960 -1.135 -3.044 1.549 -0.542 1.012
H -0.927 1.596 0.433 0.167 -0.193 0.302
H -0.005 1.729 2.531 1.083 -0.677 1.026
H 0.906 0.203 2.249 8.604 -6.816 2.643